**Geometry (computed, isolated molecules, Å, at the energy minimum)**

**O=C(O)CNc1cccc(O)c1, C8H9NO3**

Rotational constants (GHz): 2.603, 0.404, 0.353

21
C8H9NO3
O 2.039 -2.601 -1.894
C 2.245 -2.447 -0.719
O 3.080 -3.219 -0.005
C 1.596 -1.399 0.143
N 0.886 -0.471 -0.689
C -0.097 0.341 -0.146
C -0.161 0.598 1.228
C -1.143 1.451 1.720
C -2.065 2.054 0.878
C -1.993 1.790 -0.488
O -2.867 2.341 -1.380
C -1.024 0.946 -1.001
H 3.433 -3.880 -0.614
H 0.944 -1.926 0.853
H 2.374 -0.911 0.733
H 0.698 -0.834 -1.610
H 0.547 0.149 1.907
H -1.188 1.645 2.782
H -2.828 2.714 1.270
H -3.484 2.897 -0.900
H -0.993 0.764 -2.067

**C=Cc1cc(C(N)=O)n[nH]1, C6H7N3O**

Rotational constants (GHz): 4.472, 0.725, 0.624

17
C6H7N3O
C 3.099 0.991 -1.161
C 2.471 0.238 -0.253
C 1.032 0.107 -0.110
C 0.290 -0.647 0.777
C -1.049 -0.381 0.445
C -2.257 -0.942 1.100
N -3.429 -0.500 0.589
O -2.170 -1.731 2.023
N -1.145 0.473 -0.573
N 0.124 0.752 -0.891
H 4.177 1.028 -1.196
H 2.568 1.587 -1.891
H 3.050 -0.340 0.454
H 0.649 -1.296 1.555
H -3.433 0.131 -0.190
H -4.284 -0.857 0.969
H 0.307 1.388 -1.645